Proton affinities, calculated (gas phase, 298.15 K, from a machine-learned potential, ±1.9 kJ/mol)

C=CN(C)CCC#N

{"ion_formed": "C=C[NH+](C)CCC#N", "atom": "N", "proton_affinity_kj_per_mol": 896.7}
{"ion_formed": "C=CN(C)CCC#[NH+]", "atom": "N", "proton_affinity_kj_per_mol": 802.4}

methylperoxybenzene (COOc1ccccc1)

{"ion_formed": "CO[OH+]c1ccccc1", "atom": "O", "proton_affinity_kj_per_mol": 761.2}

CC(N)F

{"ion_formed": "CC([NH3+])F", "atom": "N", "proton_affinity_kj_per_mol": 852.2}